## Electron affinities of radicals, computed (isolated molecules, 298.15 K, machine-learned potential, ±0.6 kcal/mol)

radical,anion,electron affinity (kcal/mol)
O=C(O)[CH]C(=O)c1ccc(C(F)(F)F)cc1,O=C(O)[CH-]C(=O)c1ccc(C(F)(F)F)cc1,85.0
[O]C(=O)CC(=O)c1ccc(C(F)(F)F)cc1,O=C([O-])CC(=O)c1ccc(C(F)(F)F)cc1,95.0